Electron affinities of radicals (calculated, isolated molecules, 298.15 K, ±0.03 eV)

radical,anion,electron affinity (eV)
[C]#CC1CCCC1C(N)=O,[C-]#CC1CCCC1C(N)=O,3.495
C#CC1CCC[C]1C(N)=O,C#CC1CCC[C-]1C(N)=O,1.478
C#CC1CCCC1C([NH])=O,C#CC1CCCC1C([NH-])=O,3.077
[CH2]C(=O)OCC(=O)C=CCS(C)(=O)=O,[CH2-]C(=O)OCC(=O)C=CCS(C)(=O)=O,2.522
CC(=O)O[CH]C(=O)C=CCS(C)(=O)=O,CC(=O)O[CH-]C(=O)C=CCS(C)(=O)=O,2.682
CC(=O)OCC(=O)C=C[CH]S(C)(=O)=O,CC(=O)OCC(=O)C=C[CH-]S(C)(=O)=O,3.051
[CH2]S(=O)(=O)CC=CC(=O)COC(C)=O,[CH2-]S(=O)(=O)CC=CC(=O)COC(C)=O,2.744